**Proton affinities, calculated (isolated molecules, 298.15 K, machine-learned potential, ±2 kJ/mol)**

**COCC(CN)Cc1ccc(F)cc1**

| ion formed | atom | proton affinity (kJ/mol) |
| --- | --- | --- |
| COCC(C[NH3+])Cc1ccc(F)cc1 | N | 970 |

**COCCC(CN)COC**

| ion formed | atom | proton affinity (kJ/mol) |
| --- | --- | --- |
| COCCC(C[NH3+])COC | N | 1012 |

**COCCCCN**

| ion formed | atom | proton affinity (kJ/mol) |
| --- | --- | --- |
| COCCCC[NH3+] | N | 980 |